## Conformers (computed, gas phase, atoms numbered as in the SMILES, hydrogens last, from a machine-learned potential, ±0.4 kJ/mol)

### O=S(=O)(c1ccccc1)c1cccs1

conformer	shape	relative energy (kJ/mol)
1	O1-S2-C4-C5 27°; O1-S2-C10-C11 -19°	0.00
2	O1-S2-C4-C5 24°; O1-S2-C10-C11 -115°	11.81

### C=C[C@H](COC)S/C=C/C(=O)OC

conformer	shape	relative energy (kJ/mol)
1	C1-C2-C3-C4 -126°; C2-C3-C4-O5 -62°; C3-C4-O5-C6 -179°; C2-C3-S7-C8 -71°; C3-S7-C8-C9 -178°	0.00
2	C1-C2-C3-C4 7°; C2-C3-C4-O5 56°; C3-C4-O5-C6 65°; C2-C3-S7-C8 59°; C3-S7-C8-C9 168°	4.32
3	C1-C2-C3-C4 -122°; C2-C3-C4-O5 179°; C3-C4-O5-C6 180°; C2-C3-S7-C8 -57°; C3-S7-C8-C9 176°	4.54
4	C1-C2-C3-C4 -127°; C2-C3-C4-O5 66°; C3-C4-O5-C6 -178°; C2-C3-S7-C8 -59°; C3-S7-C8-C9 -173°	4.66
5	C1-C2-C3-C4 1°; C2-C3-C4-O5 63°; C3-C4-O5-C6 73°; C2-C3-S7-C8 -159°; C3-S7-C8-C9 -170°	7.17